Conformers (calculated, gas phase, atoms numbered as in the SMILES, hydrogens last, ±0.004 eV)

CC(C)(C)[C@@H]1COCCC[C@@H]1C(=O)O:

{"conformer": "1", "shape": "C1-C2-C5-C6 -45°; C10-C11-C12-O13 -22°; C11-C12-O14-H34 179°", "energy_above_the_lowest_ev": 0.000}
{"conformer": "2", "shape": "C1-C2-C5-C6 -56°; C10-C11-C12-O13 113°; C11-C12-O14-H34 1°; hydrogen bond O14-H···O7 1.73 Å", "energy_above_the_lowest_ev": 0.012}
{"conformer": "3", "shape": "C1-C2-C5-C6 -178°; C10-C11-C12-O13 -3°; C11-C12-O14-H34 -177°", "energy_above_the_lowest_ev": 0.066}
{"conformer": "4", "shape": "C1-C2-C5-C6 -65°; C10-C11-C12-O13 114°; C11-C12-O14-H34 178°", "energy_above_the_lowest_ev": 0.075}
{"conformer": "5", "shape": "C1-C2-C5-C6 -162°; C10-C11-C12-O13 153°; C11-C12-O14-H34 179°", "energy_above_the_lowest_ev": 0.082}

CC(C)(C)[C@@H]1COCCC[C@H]1C(=O)O:

{"conformer": "1", "shape": "C1-C2-C5-C6 -66°; C10-C11-C12-O13 94°; C11-C12-O14-H34 177°", "energy_above_the_lowest_ev": 0.000}
{"conformer": "2", "shape": "C1-C2-C5-C6 -47°; C10-C11-C12-O13 136°; C11-C12-O14-H34 -177°", "energy_above_the_lowest_ev": 0.039}
{"conformer": "3", "shape": "C1-C2-C5-C6 -48°; C10-C11-C12-O13 -16°; C11-C12-O14-H34 176°", "energy_above_the_lowest_ev": 0.072}
{"conformer": "4", "shape": "C1-C2-C5-C6 -69°; C10-C11-C12-O13 96°; C11-C12-O14-H34 176°", "energy_above_the_lowest_ev": 0.127}
{"conformer": "5", "shape": "C1-C2-C5-C6 -173°; C10-C11-C12-O13 86°; C11-C12-O14-H34 176°", "energy_above_the_lowest_ev": 0.128}

C=C[C@@H](C#N)C[C@@H](C=C)OC:

{"conformer": "1", "shape": "C1-C2-C3-C4 -4°; C2-C3-C6-C7 177°; C3-C6-C7-C8 178°; C6-C7-C8-C9 108°; C6-C7-O10-C11 157°", "energy_above_the_lowest_ev": 0.000}
{"conformer": "2", "shape": "C1-C2-C3-C4 125°; C2-C3-C6-C7 -179°; C3-C6-C7-C8 179°; C6-C7-C8-C9 108°; C6-C7-O10-C11 157°", "energy_above_the_lowest_ev": 0.031}
{"conformer": "3", "shape": "C1-C2-C3-C4 -10°; C2-C3-C6-C7 60°; C3-C6-C7-C8 57°; C6-C7-C8-C9 -122°; C6-C7-O10-C11 168°", "energy_above_the_lowest_ev": 0.083}
{"conformer": "4", "shape": "C1-C2-C3-C4 -4°; C2-C3-C6-C7 157°; C3-C6-C7-C8 59°; C6-C7-C8-C9 -123°; C6-C7-O10-C11 168°", "energy_above_the_lowest_ev": 0.102}
{"conformer": "5", "shape": "C1-C2-C3-C4 115°; C2-C3-C6-C7 54°; C3-C6-C7-C8 158°; C6-C7-C8-C9 109°; C6-C7-O10-C11 153°", "energy_above_the_lowest_ev": 0.133}

C=C[C@@H](C#N)C[C@H](C=C)OC:

{"conformer": "1", "shape": "C1-C2-C3-C4 126°; C2-C3-C6-C7 62°; C3-C6-C7-C8 178°; C6-C7-C8-C9 119°; C6-C7-O10-C11 -167°", "energy_above_the_lowest_ev": 0.000}
{"conformer": "2", "shape": "C1-C2-C3-C4 -9°; C2-C3-C6-C7 56°; C3-C6-C7-C8 173°; C6-C7-C8-C9 117°; C6-C7-O10-C11 -170°", "energy_above_the_lowest_ev": 0.005}
{"conformer": "3", "shape": "C1-C2-C3-C4 122°; C2-C3-C6-C7 -178°; C3-C6-C7-C8 -60°; C6-C7-C8-C9 114°; C6-C7-O10-C11 -168°", "energy_above_the_lowest_ev": 0.026}
{"conformer": "4", "shape": "C1-C2-C3-C4 4°; C2-C3-C6-C7 -58°; C3-C6-C7-C8 -161°; C6-C7-C8-C9 120°; C6-C7-O10-C11 -161°", "energy_above_the_lowest_ev": 0.050}
{"conformer": "5", "shape": "C1-C2-C3-C4 -3°; C2-C3-C6-C7 180°; C3-C6-C7-C8 -54°; C6-C7-C8-C9 -100°; C6-C7-O10-C11 -160°", "energy_above_the_lowest_ev": 0.058}

C#Cc1ccccc1/C=C(/C)[C@@H]1[C@@H](/C=C/C)[C@H](F)[C@H]1CC:

{"conformer": "1", "shape": "C7-C8-C9-C10 53°; C9-C10-C12-C13 -122°; C12-C13-C14-C15 110°; C17-C19-C20-C21 172°", "energy_above_the_lowest_ev": 0.000}
{"conformer": "2", "shape": "C7-C8-C9-C10 66°; C9-C10-C12-C13 -156°; C12-C13-C14-C15 -13°; C17-C19-C20-C21 -69°", "energy_above_the_lowest_ev": 0.015}
{"conformer": "3", "shape": "C7-C8-C9-C10 53°; C9-C10-C12-C13 -147°; C12-C13-C14-C15 -24°; C17-C19-C20-C21 179°", "energy_above_the_lowest_ev": 0.026}
{"conformer": "4", "shape": "C7-C8-C9-C10 63°; C9-C10-C12-C13 -148°; C12-C13-C14-C15 119°; C17-C19-C20-C21 -71°", "energy_above_the_lowest_ev": 0.040}

C#Cc1ccccc1/C=C(/C)[C@@H]1[C@@H](/C=C\C)[C@@H](F)[C@@H]1CC:

{"conformer": "1", "shape": "C7-C8-C9-C10 45°; C9-C10-C12-C13 158°; C12-C13-C14-C15 -124°; C17-C19-C20-C21 77°", "energy_above_the_lowest_ev": 0.000}
{"conformer": "2", "shape": "C7-C8-C9-C10 -68°; C9-C10-C12-C13 2°; C12-C13-C14-C15 -161°; C17-C19-C20-C21 76°", "energy_above_the_lowest_ev": 0.051}
{"conformer": "3", "shape": "C7-C8-C9-C10 63°; C9-C10-C12-C13 -153°; C12-C13-C14-C15 -75°; C17-C19-C20-C21 69°", "energy_above_the_lowest_ev": 0.056}
{"conformer": "4", "shape": "C7-C8-C9-C10 63°; C9-C10-C12-C13 -154°; C12-C13-C14-C15 -124°; C17-C19-C20-C21 68°", "energy_above_the_lowest_ev": 0.067}
{"conformer": "5", "shape": "C7-C8-C9-C10 -112°; C9-C10-C12-C13 -146°; C12-C13-C14-C15 -125°; C17-C19-C20-C21 68°", "energy_above_the_lowest_ev": 0.076}